# Electron affinities of radicals, computed (isolated molecules, 298.15 K, ±0.02 eV)

radical: anion | electron affinity (eV)
[NH]C(=O)C1CC(F)CCC1=O: [NH-]C(=O)C1CC(F)CCC1=O | 3.366
NC(=O)[C]1CC(F)CCC1=O: NC(=O)[C-]1CC(F)CCC1=O | 2.813
NC(=O)C1CC(F)C[CH]C1=O: NC(=O)C1CC(F)C[CH-]C1=O | 2.532
[NH]C(=O)C1CC(N)CCC1=O: [NH-]C(=O)C1CC(N)CCC1=O | 3.284
NC(=O)[C]1CC(N)CCC1=O: NC(=O)[C-]1CC(N)CCC1=O | 2.653
[NH]C1CCC(=O)C(C(N)=O)C1: [NH-]C1CCC(=O)C(C(N)=O)C1 | 1.575
NC(=O)C1CC(N)C[CH]C1=O: NC(=O)C1CC(N)C[CH-]C1=O | 2.281
[NH]C(=O)C1CC(O)CCC1=O: [NH-]C(=O)C1CC(O)CCC1=O | 3.391
NC(=O)[C]1CC(O)CCC1=O: NC(=O)[C-]1CC(O)CCC1=O | 2.752
NC(=O)C1CC(O)C[CH]C1=O: NC(=O)C1CC(O)C[CH-]C1=O | 2.462
[NH]C(=O)C1CC(S)CCC1=O: [NH-]C(=O)C1CC(S)CCC1=O | 3.262
NC(=O)[C]1CC(S)CCC1=O: NC(=O)[C-]1CC(S)CCC1=O | 2.820
NC(=O)C1CC([S])CCC1=O: NC(=O)C1CC([S-])CCC1=O | 2.684
NC(=O)C1CC(S)C[CH]C1=O: NC(=O)C1CC(S)C[CH-]C1=O | 2.478
[NH]C(=O)C1CCC(=O)C(C(=O)O)C1: [NH-]C(=O)C1CCC(=O)C(C(=O)O)C1 | 3.454
NC(=O)[C]1CCC(=O)C(C(=O)O)C1: NC(=O)[C-]1CCC(=O)C(C(=O)O)C1 | 2.197
NC(=O)C1CCC(=O)[C](C(=O)O)C1: NC(=O)C1CCC(=O)[C-](C(=O)O)C1 | 3.330
NC(=O)C1CCC(=O)C(C([O])=O)C1: NC(=O)C1CCC(=O)C(C(=O)[O-])C1 | 4.325
[NH]C(=O)C1CCC(=O)C(C(F)(F)F)C1: [NH-]C(=O)C1CCC(=O)C(C(F)(F)F)C1 | 3.529
NC(=O)[C]1CCC(=O)C(C(F)(F)F)C1: NC(=O)[C-]1CCC(=O)C(C(F)(F)F)C1 | 1.966
NC(=O)C1C[CH]C(=O)C(C(F)(F)F)C1: NC(=O)C1C[CH-]C(=O)C(C(F)(F)F)C1 | 2.428
NC(=O)C1CCC(=O)[C](C(F)(F)F)C1: NC(=O)C1CCC(=O)[C-](C(F)(F)F)C1 | 2.638
[NH]C(=O)C1CCC(=O)C(C(N)=O)C1: [NH-]C(=O)C1CCC(=O)C(C(N)=O)C1 | 3.229
NC(=O)[C]1CCC(=O)C(C(N)=O)C1: NC(=O)[C-]1CCC(=O)C(C(N)=O)C1 | 1.795
NC(=O)C1C[CH]C(=O)C(C(N)=O)C1: NC(=O)C1C[CH-]C(=O)C(C(N)=O)C1 | 2.402
NC(=O)[C]1CC(C(N)=O)CCC1=O: NC(=O)[C-]1CC(C(N)=O)CCC1=O | 2.956
[NH]C(=O)C1CC(C(N)=O)CCC1=O: [NH-]C(=O)C1CC(C(N)=O)CCC1=O | 3.761
[NH]C(=O)C1CCC(=O)C(C2CC2)C1: [NH-]C(=O)C1CCC(=O)C(C2CC2)C1 | 3.151
NC(=O)[C]1CCC(=O)C(C2CC2)C1: NC(=O)[C-]1CCC(=O)C(C2CC2)C1 | 1.771
NC(=O)C1C[CH]C(=O)C(C2CC2)C1: NC(=O)C1C[CH-]C(=O)C(C2CC2)C1 | 2.031
NC(=O)C1CCC(=O)[C](C2CC2)C1: NC(=O)C1CCC(=O)[C-](C2CC2)C1 | 1.956